# Bonds broken and formed (calculated, isolated molecules, 298.15 K, bond dissociation enthalpies in kJ/mol, ±2 kJ/mol)

O=CC1CC1CCl + water, O → formic acid, O=CO + chloromethylcyclopropane, ClCC1CC1; broken C-C in O=CC1CC1CCl 396.8, O-H in water, O 496.4; formed C-O in formic acid, O=CO 456.8, C-H in chloromethylcyclopropane, ClCC1CC1 456.0; ΔH 893.2 - 912.8 = -19.6 kJ/mol

O=CC1CC1c1ccc([N+](=O)[O-])cc1 + bromine, BrBr → O=CBr + O=[N+]([O-])c1ccc(C2CC2Br)cc1; broken C-C in O=CC1CC1c1ccc([N+](=O)[O-])cc1 393.8, Br-Br in bromine, BrBr 192.5; formed C-Br in O=CBr 283.1, C-Br in O=[N+]([O-])c1ccc(C2CC2Br)cc1 316.3; ΔH 586.3 - 599.4 = -13.1 kJ/mol

(4-nitrophenyl)cyclopropane, O=[N+]([O-])c1ccc(C2CC2)cc1 + hydrogen peroxide, OO → hydroxycyclopropane, OC1CC1 + O=[N+]([O-])c1ccc(O)cc1; broken C-C in (4-nitrophenyl)cyclopropane, O=[N+]([O-])c1ccc(C2CC2)cc1 477.1, O-O in hydrogen peroxide, OO 209.5; formed C-O in hydroxycyclopropane, OC1CC1 429.6, C-O in O=[N+]([O-])c1ccc(O)cc1 472.2; ΔH 686.6 - 901.8 = -215.2 kJ/mol